# Bond dissociation enthalpies (calculated, isolated molecules, 298.15 K, ±3 kJ/mol)

## COC(=O)C(NC(=O)c1ccccc1)OC(C)=O

{"bond": "C-O", "radicals_formed": "COC(=O)[CH]NC(=O)c1ccccc1 + CC([O])=O", "bond_dissociation_enthalpy_kj_per_mol": 301.9}
{"bond": "C-C", "radicals_formed": "CO[C]=O + CC(=O)O[CH]NC(=O)c1ccccc1", "bond_dissociation_enthalpy_kj_per_mol": 365.6}
{"bond": "C-O", "radicals_formed": "[CH3] (methyl radical) + CC(=O)OC(NC(=O)c1ccccc1)C([O])=O", "bond_dissociation_enthalpy_kj_per_mol": 369.6}
{"bond": "C-H", "radicals_formed": "COC(=O)[C](NC(=O)c1ccccc1)OC(C)=O + [H] (hydrogen atom)", "bond_dissociation_enthalpy_kj_per_mol": 371.6}
{"bond": "C-N", "radicals_formed": "COC(=O)[CH]OC(C)=O + [NH]C(=O)c1ccccc1", "bond_dissociation_enthalpy_kj_per_mol": 375.2}
{"bond": "C-C", "radicals_formed": "COC(=O)C(NC(=O)c1ccccc1)O[C]=O + [CH3] (methyl radical)", "bond_dissociation_enthalpy_kj_per_mol": 397.7}
{"bond": "C-N", "radicals_formed": "COC(=O)C([NH])OC(C)=O + O=[C]c1ccccc1", "bond_dissociation_enthalpy_kj_per_mol": 408.3}
{"bond": "C-H", "radicals_formed": "[CH2]C(=O)OC(NC(=O)c1ccccc1)C(=O)OC + [H] (hydrogen atom)", "bond_dissociation_enthalpy_kj_per_mol": 413.2}
{"bond": "C-O", "radicals_formed": "COC(=O)C([O])NC(=O)c1ccccc1 + C[C]=O (acetyl radical)", "bond_dissociation_enthalpy_kj_per_mol": 419.4}
{"bond": "C-O", "radicals_formed": "C[O] (methoxy radical) + CC(=O)OC([C]=O)NC(=O)c1ccccc1", "bond_dissociation_enthalpy_kj_per_mol": 422.0}
{"bond": "C-H", "radicals_formed": "[CH2]OC(=O)C(NC(=O)c1ccccc1)OC(C)=O + [H] (hydrogen atom)", "bond_dissociation_enthalpy_kj_per_mol": 422.7}
{"bond": "C-C", "radicals_formed": "COC(=O)C(N[C]=O)OC(C)=O + [c]1ccccc1 (phenyl radical)", "bond_dissociation_enthalpy_kj_per_mol": 427.5}
{"bond": "N-H", "radicals_formed": "COC(=O)C([N]C(=O)c1ccccc1)OC(C)=O + [H] (hydrogen atom)", "bond_dissociation_enthalpy_kj_per_mol": 452.9}
{"bond": "C-H", "radicals_formed": "COC(=O)C(NC(=O)c1[c]cccc1)OC(C)=O + [H] (hydrogen atom)", "bond_dissociation_enthalpy_kj_per_mol": 468.7}
{"bond": "C-H", "radicals_formed": "COC(=O)C(NC(=O)c1cc[c]cc1)OC(C)=O + [H] (hydrogen atom)", "bond_dissociation_enthalpy_kj_per_mol": 469.7}
{"bond": "C-H", "radicals_formed": "COC(=O)C(NC(=O)c1c[c]ccc1)OC(C)=O + [H] (hydrogen atom)", "bond_dissociation_enthalpy_kj_per_mol": 472.4}

## COC(=O)C(NC(=O)c1ccccc1)S(C)(=O)=O

{"bond": "C-S", "radicals_formed": "COC(=O)[CH]NC(=O)c1ccccc1 + C[S](=O)=O", "bond_dissociation_enthalpy_kj_per_mol": 219.2}
{"bond": "C-S", "radicals_formed": "COC(=O)C(NC(=O)c1ccccc1)[S](=O)=O + [CH3] (methyl radical)", "bond_dissociation_enthalpy_kj_per_mol": 297.9}
{"bond": "C-C", "radicals_formed": "CO[C]=O + CS(=O)(=O)[CH]NC(=O)c1ccccc1", "bond_dissociation_enthalpy_kj_per_mol": 345.6}
{"bond": "C-H", "radicals_formed": "COC(=O)[C](NC(=O)c1ccccc1)S(C)(=O)=O + [H] (hydrogen atom)", "bond_dissociation_enthalpy_kj_per_mol": 381.4}
{"bond": "C-O", "radicals_formed": "[CH3] (methyl radical) + CS(=O)(=O)C(NC(=O)c1ccccc1)C([O])=O", "bond_dissociation_enthalpy_kj_per_mol": 383.2}
{"bond": "C-N", "radicals_formed": "COC(=O)[CH]S(C)(=O)=O + [NH]C(=O)c1ccccc1", "bond_dissociation_enthalpy_kj_per_mol": 392.7}
{"bond": "C-N", "radicals_formed": "COC(=O)C([NH])S(C)(=O)=O + O=[C]c1ccccc1", "bond_dissociation_enthalpy_kj_per_mol": 409.8}
{"bond": "C-H", "radicals_formed": "[CH2]OC(=O)C(NC(=O)c1ccccc1)S(C)(=O)=O + [H] (hydrogen atom)", "bond_dissociation_enthalpy_kj_per_mol": 421.0}
{"bond": "C-O", "radicals_formed": "C[O] (methoxy radical) + CS(=O)(=O)C([C]=O)NC(=O)c1ccccc1", "bond_dissociation_enthalpy_kj_per_mol": 430.8}
{"bond": "C-C", "radicals_formed": "COC(=O)C(N[C]=O)S(C)(=O)=O + [c]1ccccc1 (phenyl radical)", "bond_dissociation_enthalpy_kj_per_mol": 435.9}
{"bond": "C-H", "radicals_formed": "[CH2]S(=O)(=O)C(NC(=O)c1ccccc1)C(=O)OC + [H] (hydrogen atom)", "bond_dissociation_enthalpy_kj_per_mol": 437.6}
{"bond": "N-H", "radicals_formed": "COC(=O)C([N]C(=O)c1ccccc1)S(C)(=O)=O + [H] (hydrogen atom)", "bond_dissociation_enthalpy_kj_per_mol": 455.0}
{"bond": "C-H", "radicals_formed": "COC(=O)C(NC(=O)c1cc[c]cc1)S(C)(=O)=O + [H] (hydrogen atom)", "bond_dissociation_enthalpy_kj_per_mol": 472.9}
{"bond": "C-H", "radicals_formed": "COC(=O)C(NC(=O)c1c[c]ccc1)S(C)(=O)=O + [H] (hydrogen atom)", "bond_dissociation_enthalpy_kj_per_mol": 472.9}
{"bond": "C-H", "radicals_formed": "COC(=O)C(NC(=O)c1[c]cccc1)S(C)(=O)=O + [H] (hydrogen atom)", "bond_dissociation_enthalpy_kj_per_mol": 475.4}